Enthalpies of isomers (computed, gas phase, 298.15 K)

**C9H16O2 (±2 kJ/mol)**

isomer	ΔH relative to the lowest isomer listed (kJ/mol)
O[C@@H]1CCC[C@@H]2COCC[C@H]21	0
O=C(O)CCCCC1CCC1	8
O=C[C@H]1CC[C@H](CCO)CC1	16
CCO[C@H]1CC[C@H](C=O)CC1	36
CC(C)(C)[C@@H]1C[C@H](C=O)CO1	36
CC(=O)OC[C@@H](C)CC1CC1	42
CC(C)CC(=O)OCC1CC1	43
CC(=O)C[C@@H](O)/C=C/C(C)C	43
CC(C)(C)CC(=O)/C=C/CO	57
C=C(C)[C@@H](CO)CCC(C)=O	59
C1COC[C@@H]2OCCC[C@H]2C1	64
C=CCC[C@@](O)(OC)C1CC1	166

**C3H5BrOS (±0.7 kJ/mol)**

isomer	ΔH relative to the lowest isomer listed (kJ/mol)
CS[C@@H]1O[C@H]1Br	0
CS[C@@H]1O[C@@H]1Br	5

**C12H23N5O3S (±4 kJ/mol)**

isomer	ΔH relative to the lowest isomer listed (kJ/mol)
COc1nnc([C@@H](O)CS[C@H]2C[C@@H](CN)CN2)n1CCO	0
C[C@@H](CN)[C@@]1(Cn2nccn2)CCN[C@@](O)(S(C)(=O)=O)C1	14
CN1C[C@@H]2[C@H](/N=N/[C@@H]3CCCO3)NCC[C@@]2(S(C)(=O)=O)N1	233

**C7H11NO2 (±0.8 kJ/mol)**

isomer	ΔH relative to the lowest isomer listed (kJ/mol)
C=C(/C=C/COC)C(N)=O	0
C=C(/C=C\COC)C(N)=O	5

**C13H17NO2S (±1.1 kJ/mol)**

isomer	ΔH relative to the lowest isomer listed (kJ/mol)
C=C[C@@H](Cc1ccccc1)N/C=C\S(C)(=O)=O	0
C=C[C@@H](Cc1ccccc1)N/C=C/S(C)(=O)=O	9

**C8H14N2Si (±2 kJ/mol)**

isomer	ΔH relative to the lowest isomer listed (kJ/mol)
Cc1nccc([Si](C)(C)C)n1	0
C[Si](C)(C)Cc1ccnnc1	95
C=Cn1ccc([Si](C)(C)C)n1	107
C[Si](C)(C)[C@@H]1Cc2nc[nH]c21	183

**C14H13NO2 (±3 kJ/mol)**

isomer	ΔH relative to the lowest isomer listed (kJ/mol)
CC(=O)Oc1ccc(Cc2ccccc2)cn1	0
NC(=O)c1cccc(COc2ccccc2)c1	3
COC(=O)c1ccc2ccc(C3CC3)cc2n1	73
N#Cc1ccc(CC(=O)C(=O)CC2CC2)cc1	156
CC#CC[C@@H](OC(C)=O)c1ccc(C#N)cc1	160

**C5H8O3S (±0.8 kJ/mol)**

isomer	ΔH relative to the lowest isomer listed (kJ/mol)
CSC(=O)/C=C/C(O)O	0
CSC(=O)/C=C\C(O)O	4